Proton affinities, computed (gas phase, 298.15 K, machine-learned potential, ±0.5 kcal/mol)

COCOCC=O:

| ion formed | atom | proton affinity (kcal/mol) |
| --- | --- | --- |
| C[OH+]COCC=O | O | 205.6 |
| COC[OH+]CC=O | O | 194.3 |

COCOCCC(=O)O:

| ion formed | atom | proton affinity (kcal/mol) |
| --- | --- | --- |
| C[OH+]COCCC(=O)O | O | 210.6 |
| COCOCCC(O)=[OH+] | O | 208.9 |
| COC[OH+]CCC(=O)O | O | 204.6 |

COCOCCC(C)=O:

| ion formed | atom | proton affinity (kcal/mol) |
| --- | --- | --- |
| C[OH+]COCCC(C)=O | O | 214.2 |
| COCOCCC(C)=[OH+] | O | 213.7 |
| COC[OH+]CCC(C)=O | O | 209.4 |